# Calculated acidities of CC(C)(CO)Cc1ccccc1 (gas phase, 298.15 K, ±2 kJ/mol)

{"ion_formed": "CC(C)(C[O-])Cc1ccccc1", "atom": "O", "deprotonation_enthalpy_kj_per_mol": 1537}